Electron affinities of radicals, calculated (gas phase, 298.15 K, ±2 kJ/mol)

radical: anion | electron affinity (kJ/mol)
[CH2]C(=O)c1cc(-c2ccccc2)on1: [CH2-]C(=O)c1cc(-c2ccccc2)on1 | 217.1
[CH2]C(=O)c1cc(-c2ccccc2)no1: [CH2-]C(=O)c1cc(-c2ccccc2)no1 | 237.8
[CH2]C(=O)c1cc(C#N)on1: [CH2-]C(=O)c1cc(C#N)on1 | 258.8
[CH2]C(=O)Oc1cc([N+](=O)[O-])no1: [CH2-]C(=O)Oc1cc([N+](=O)[O-])no1 | 300.7